# Computed heats of reaction (gas phase, 298.15 K, machine-learned potential, ±0.6 kcal/mol)

reaction: type | reaction enthalpy (kcal/mol)
- COC(=O)C(C)C=O + chlorine (ClCl) ⇌ COC(=O)C(C=O)CCl + hydrogen chloride (Cl): chlorination of a saturated carbon | -26.2